Computed geometry and vibrations (isolated molecules, Å, at the energy minimum)

**C=C[C@H]1C[C@H]1/C=C/CC, C9H14**

23
C9H14
C 0.40 1.28 -3.62
C -0.26 0.78 -2.58
C -0.81 1.60 -1.49
C -2.05 1.16 -0.76
C -0.74 1.13 -0.04
C -0.11 -0.16 0.32
C 0.68 -0.34 1.38
C 1.30 -1.64 1.76
C 0.88 -2.10 3.16
H 0.58 2.34 -3.71
H 0.78 0.64 -4.41
H -0.43 -0.29 -2.52
H -0.69 2.66 -1.62
H -2.47 0.20 -1.05
H -2.78 1.90 -0.48
H -0.57 1.92 0.68
H -0.32 -1.01 -0.33
H 0.88 0.51 2.03
H 1.03 -2.40 1.02
H 2.39 -1.55 1.73
H 1.17 -1.36 3.91
H 1.35 -3.05 3.42
H -0.20 -2.22 3.21

Harmonic vibrations (cm^-1): 41, 64, 107, 119, 157, 230, 243, 291, 341, 401, 429, 455, 532, 705, 778, 799, 828, 840, 888, 916, 918, 955, 982, 998, 1013, 1024, 1054, 1062, 1097, 1130, 1133, 1202, 1216, 1250, 1271, 1306, 1317, 1338, 1354, 1358, 1413, 1425, 1474, 1489, 1498, 1506, 1513, 1690, 1722, 3026, 3036, 3070, 3112, 3118, 3125, 3137, 3138, 3146, 3157, 3160, 3169, 3232, 3241
Zero-point energy: 5.563 eV
Entropy at 298.15 K (vibrations below 60 cm^-1 counted as 60): 419.3 J/(mol K)
Rotational constants (GHz): 3.414, 0.660, 0.588

**C=C[C@H]1C[C@@H]1/C=C\CC, C9H14**

23
C9H14
C -2.08 3.16 0.29
C -0.97 2.68 0.85
C -0.81 1.32 1.40
C -1.77 0.22 1.11
C -0.41 0.19 0.47
C 0.57 -0.81 0.93
C 1.51 -1.42 0.19
C 1.76 -1.25 -1.28
C 1.57 -2.56 -2.03
H -2.11 4.16 -0.11
H -2.99 2.58 0.24
H -0.09 3.32 0.90
H -0.32 1.28 2.37
H -2.62 0.44 0.47
H -1.97 -0.50 1.89
H -0.38 0.46 -0.58
H 0.52 -1.05 1.98
H 2.15 -2.13 0.69
H 1.10 -0.49 -1.69
H 2.78 -0.90 -1.43
H 1.80 -2.45 -3.09
H 0.54 -2.92 -1.94
H 2.22 -3.34 -1.63

Harmonic vibrations (cm^-1): 35, 41, 63, 139, 166, 232, 266, 292, 338, 362, 497, 559, 589, 658, 747, 797, 819, 852, 899, 903, 928, 938, 993, 1010, 1016, 1042, 1071, 1078, 1098, 1105, 1117, 1133, 1199, 1230, 1283, 1300, 1318, 1328, 1349, 1410, 1414, 1456, 1469, 1493, 1501, 1506, 1514, 1689, 1711, 3032, 3036, 3090, 3115, 3118, 3127, 3143, 3147, 3150, 3151, 3158, 3187, 3237, 3242
Zero-point energy: 5.572 eV
Entropy at 298.15 K (vibrations below 60 cm^-1 counted as 60): 419.8 J/(mol K)
Rotational constants (GHz): 3.549, 0.672, 0.636

**C=C[C@H]1C[C@H]1/C=C\CF, C8H11F**

20
C8H11F
C -2.05 2.54 -0.67
C -1.24 1.48 -0.57
C -1.41 0.40 0.42
C -1.04 -1.01 0.04
C -0.19 -0.26 1.03
C 1.16 0.25 0.69
C 2.14 -0.44 0.10
C 2.07 -1.88 -0.29
F 2.09 -1.99 -1.68
H -2.89 2.67 0.00
H -1.88 3.30 -1.42
H -0.41 1.37 -1.26
H -2.27 0.51 1.08
H -1.66 -1.82 0.40
H -0.63 -1.15 -0.95
H -0.32 -0.54 2.07
H 1.36 1.28 0.96
H 3.08 0.06 -0.11
H 1.16 -2.35 0.07
H 2.93 -2.43 0.08

Harmonic vibrations (cm^-1): 18, 62, 87, 166, 205, 255, 294, 334, 387, 468, 570, 633, 715, 743, 806, 828, 882, 919, 947, 982, 993, 1012, 1019, 1023, 1036, 1083, 1121, 1128, 1141, 1209, 1241, 1258, 1285, 1320, 1355, 1380, 1401, 1456, 1474, 1499, 1524, 1692, 1705, 3071, 3138, 3140, 3141, 3144, 3145, 3152, 3170, 3175, 3234, 3240
Zero-point energy: 4.613 eV
Entropy at 298.15 K (vibrations below 60 cm^-1 counted as 60): 403.8 J/(mol K)
Rotational constants (GHz): 3.012, 0.812, 0.801

**C=C[C@H]1C[C@@H]1/C=C\CF, C8H11F**

20
C8H11F
C 0.47 -2.40 -2.72
C 0.34 -1.16 -2.23
C 0.38 -0.83 -0.80
C 0.98 0.48 -0.35
C -0.51 0.28 -0.27
C -1.20 0.06 1.03
C -1.02 0.75 2.16
C -0.12 1.94 2.30
F 0.98 1.61 3.10
H 0.43 -2.58 -3.78
H 0.61 -3.25 -2.07
H 0.20 -0.33 -2.91
H 0.53 -1.67 -0.12
H 1.36 1.14 -1.11
H 1.54 0.47 0.58
H -1.10 0.77 -1.03
H -1.92 -0.75 1.04
H -1.56 0.45 3.04
H -0.64 2.75 2.80
H 0.25 2.28 1.34

Harmonic vibrations (cm^-1): 23, 63, 89, 176, 184, 245, 272, 348, 378, 444, 556, 628, 682, 746, 825, 876, 909, 918, 938, 978, 996, 1012, 1014, 1035, 1036, 1084, 1112, 1125, 1145, 1221, 1238, 1258, 1285, 1308, 1328, 1387, 1410, 1454, 1473, 1504, 1524, 1692, 1705, 3072, 3136, 3137, 3138, 3142, 3144, 3150, 3162, 3175, 3236, 3243
Zero-point energy: 4.610 eV
Entropy at 298.15 K (vibrations below 60 cm^-1 counted as 60): 404.9 J/(mol K)
Rotational constants (GHz): 4.408, 0.688, 0.644

**C=C[C@H]1C[C@H]1/C=C/NC(C)=O, C9H13NO**

24
C9H13NO
C -3.03 -1.96 -0.51
C -2.34 -1.35 -1.47
C -2.27 0.11 -1.69
C -2.64 1.09 -0.62
C -1.19 0.95 -1.01
C -0.24 0.32 -0.08
C 1.03 0.73 0.04
N 1.95 0.16 0.92
C 3.24 0.61 1.03
C 4.10 -0.15 2.02
O 3.66 1.53 0.37
H -3.62 -1.40 0.21
H -3.02 -3.04 -0.41
H -1.78 -1.95 -2.17
H -2.48 0.42 -2.70
H -3.16 2.00 -0.90
H -2.91 0.70 0.35
H -0.77 1.74 -1.62
H -0.60 -0.50 0.52
H 1.44 1.55 -0.53
H 1.65 -0.61 1.50
H 4.61 0.57 2.65
H 4.85 -0.70 1.46
H 3.53 -0.84 2.64

Harmonic vibrations (cm^-1): 29, 37, 57, 74, 99, 119, 190, 231, 287, 298, 314, 436, 480, 492, 503, 545, 624, 642, 687, 788, 841, 844, 882, 933, 943, 976, 981, 986, 1009, 1022, 1058, 1067, 1102, 1116, 1132, 1173, 1211, 1234, 1253, 1299, 1315, 1328, 1394, 1406, 1415, 1462, 1479, 1493, 1498, 1546, 1689, 1732, 1759, 3057, 3138, 3142, 3145, 3148, 3150, 3152, 3156, 3169, 3219, 3236, 3240, 3651
Zero-point energy: 5.524 eV
Entropy at 298.15 K (vibrations below 60 cm^-1 counted as 60): 464.8 J/(mol K)
Rotational constants (GHz): 2.686, 0.403, 0.370